Computed enthalpies of isomers of C6H10NOP (isolated molecules, 298.15 K, from a machine-learned potential, ±0.4 kcal/mol):

isomer: enthalpy above the lowest of these (kcal/mol)
C#CC/C(=N\O)P(C)C: 56.8
NC[P@@H]Cc1ccco1: 4.6
CP(C)[C@@H]1O[C@@H]1CC#N: 13.0
CP(C)C=C=CC(N)=O: 0.0
NCC[P@@H]c1ccco1: 5.2